# Bond strengths, computed (gas phase, 298.15 K, from a machine-learned potential, ±2 kJ/mol)

## CP(C)(=O)c1ccc(C2CC2)cc1

| bond | radicals formed | bond dissociation enthalpy (kJ/mol) |
| --- | --- | --- |
| C-P | [CH3] (methyl radical) + C[P](=O)c1ccc(C2CC2)cc1 | 356.7 |
| C-P | C[P](C)=O + [c]1ccc(C2CC2)cc1 | 410.2 |
| C-C | CP(C)(=O)c1cc[c]cc1 + [CH]1CC1 | 473.1 |
| C-H | [CH2]P(C)(=O)c1ccc(C2CC2)cc1 + [H] (hydrogen atom) | 430.1 |
| C-H | CP(C)(=O)c1[c]cc(C2CC2)cc1 + [H] (hydrogen atom) | 465.5 |
| C-H | CP(C)(=O)c1c[c]c(C2CC2)cc1 + [H] (hydrogen atom) | 468.9 |
| C-H | CP(C)(=O)c1ccc([C]2CC2)cc1 + [H] (hydrogen atom) | 407.9 |
| C-H | CP(C)(=O)c1ccc(C2[CH]C2)cc1 + [H] (hydrogen atom) | 453.1 |

## CC(=O)CC(F)Cl

| bond | radicals formed | bond dissociation enthalpy (kJ/mol) |
| --- | --- | --- |
| C-C | [CH3] (methyl radical) + O=[C]CC(F)Cl | 359.5 |
| C-C | C[C]=O (acetyl radical) + [CH2]C(F)Cl | 348.2 |
| C-C | [CH2]C(C)=O + F[CH]Cl | 357.3 |
| C-F | CC(=O)C[CH]Cl + [F] (fluorine atom) | 466.7 |
| C-Cl | CC(=O)C[CH]F + [Cl] (chlorine atom) | 356.6 |
| C-H | [CH2]C(=O)CC(F)Cl + [H] (hydrogen atom) | 402.7 |
| C-H | CC(=O)[CH]C(F)Cl + [H] (hydrogen atom) | 395.5 |
| C-H | CC(=O)C[C](F)Cl + [H] (hydrogen atom) | 414.4 |